Conformers of c1ccc2cc(Nc3cccc4ccncc34)ccc2c1 (calculated, isolated molecules, atoms numbered as in the SMILES, hydrogens last, ±0.1 kcal/mol)

conformer: shape | relative energy (kcal/mol)
1: C5-C6-N7-C8 132°; C6-N7-C8-C9 -9° | 0.00
2: C5-C6-N7-C8 -7°; C6-N7-C8-C9 -110° | 0.16
3: C5-C6-N7-C8 -36°; C6-N7-C8-C9 -15° | 0.33